**Computed geometry (gas phase, Å, at the energy minimum)**

**C1=C[C@H]2[C@@H]1[C@H]2Oc1ccccc1, C11H10O**

Rotational constants (GHz): 2.610, 0.575, 0.539

22
C11H10O
H 2.782 2.982 0.872
H -2.169 -1.693 -1.297
C 0.876 0.292 0.117
H 1.849 0.929 1.907
C -2.493 -0.745 0.812
C 2.175 2.309 0.282
C -0.346 -1.715 0.056
H -2.182 -1.656 2.822
C 0.609 0.563 -1.222
H -1.444 -3.592 0.666
C 1.659 1.166 0.870
C -2.138 -1.642 1.744
C 1.137 1.719 -1.798
H 2.320 3.486 -1.514
C -1.391 -2.519 0.760
H -2.931 0.240 0.852
H 0.928 1.928 -2.838
H 0.224 -2.252 -0.699
C 1.917 2.593 -1.058
H -0.003 -0.102 -1.809
O 0.416 -0.807 0.784
C -1.793 -1.483 -0.308

**C1=C[C@H]2C[C@@H]12, C5H6**

Rotational constants (GHz): 10.912, 6.579, 5.268

11
C5H6
C -0.571 -1.195 -0.289
C -0.072 0.941 0.830
H -1.496 0.848 -0.943
H 1.282 1.104 -0.993
H -0.169 2.017 0.914
H 1.585 -1.763 -0.166
H -0.005 0.401 1.766
H -1.242 -2.023 -0.115
C -0.797 0.302 -0.331
C 0.768 -1.072 -0.314
C 0.717 0.441 -0.359

**C=C[C@H]1[C@H]2C=C[C@@H]12, C7H8**

Rotational constants (GHz): 6.403, 1.981, 1.881

15
C7H8
C 0.498 1.235 -0.589
C -1.066 -0.712 0.289
H 0.460 1.946 -1.399
H -0.851 -0.503 1.329
H 2.193 -0.139 1.691
C 1.686 0.382 0.893
C -2.122 -1.461 -0.032
C 1.355 -0.017 -0.530
H -2.362 -1.686 -1.063
C -0.152 -0.136 -0.712
H -0.424 -0.372 -1.737
H 2.038 -0.361 -1.291
H -2.774 -1.866 0.729
H 0.592 2.200 1.581
C 0.928 1.490 0.840

**CC[C@H]1[C@@H]2C=C[C@@H]21, C7H10**

Rotational constants (GHz): 7.771, 1.684, 1.537

17
C7H10
H -0.019 1.248 0.688
C 1.494 1.466 -1.460
H -1.333 -0.259 2.458
H 3.139 0.815 -0.097
C -1.380 -0.446 0.302
H -2.227 -1.666 1.887
C 0.279 0.567 -1.411
H -2.280 0.159 0.173
H -0.463 -1.659 1.840
C -0.167 0.401 0.026
H 1.138 -1.389 -0.486
C -1.352 -1.045 1.702
H -0.327 0.221 -2.233
C 2.202 0.689 -0.620
H 1.647 2.454 -1.868
H -1.431 -1.244 -0.443
C 1.081 -0.312 -0.458

**COC(=O)[C@@H]1[C@@H]2C=C[C@@H]21, C7H8O2**

Rotational constants (GHz): 3.606, 1.210, 1.164

17
C7H8O2
H 1.559 1.656 -2.529
H -1.943 -1.792 -0.125
H 0.263 1.524 1.499
H -1.959 0.399 1.918
H 0.524 -2.735 0.918
C -1.277 -1.444 0.649
C 0.713 0.484 -0.346
O 0.013 1.243 -1.205
C -0.110 -1.891 1.143
H 0.551 0.265 -2.955
O 1.689 -0.147 -0.656
H 0.468 -0.554 2.970
C 0.139 -0.629 1.947
C 0.124 0.558 1.027
C -1.183 -0.120 1.380
H -0.114 1.917 -3.100
C 0.544 1.267 -2.535

**ClC[C@@H]1[C@@H]2C=C[C@@H]21, C6H7Cl**

Rotational constants (GHz): 5.351, 1.344, 1.294

14
C6H7Cl
H 0.224 0.060 1.746
Cl 1.848 1.739 1.519
C -0.765 -1.479 -0.089
H 0.943 0.078 -2.049
C 0.225 1.029 1.258
H -1.791 0.108 -1.455
C 0.548 -1.493 -0.374
H -0.155 1.869 -0.706
H -1.400 -2.088 0.536
H 1.374 -2.113 -0.062
H -0.483 1.688 1.750
C -0.069 0.912 -0.202
C 0.497 -0.164 -1.098
C -0.995 -0.146 -0.774